Computed conformers (isolated molecules, atoms numbered as in the SMILES, hydrogens last, ±0.4 kJ/mol):

N[C@@H](Cc1ccc([N+](=O)[O-])cc1)c1ccco1

| conformer | shape | ΔE (kJ/mol) |
| --- | --- | --- |
| 1 | H18-N1-C2-C3 175°; N1-C2-C3-C4 62°; C2-C3-C4-C5 83°; C6-C7-N8-O9 0°; N1-C2-C13-C14 -6° | 0.00 |
| 2 | H18-N1-C2-C3 178°; N1-C2-C3-C4 -178°; C2-C3-C4-C5 -93°; C6-C7-N8-O9 179°; N1-C2-C13-C14 121° | 1.77 |
| 3 | H18-N1-C2-C3 61°; N1-C2-C3-C4 -65°; C2-C3-C4-C5 -81°; C6-C7-N8-O9 179°; N1-C2-C13-C14 -18° | 3.93 |
| 4 | H18-N1-C2-C3 173°; N1-C2-C3-C4 64°; C2-C3-C4-C5 87°; C6-C7-N8-O9 0°; N1-C2-C13-C14 147° | 5.16 |
| 5 | H18-N1-C2-C3 64°; N1-C2-C3-C4 67°; C2-C3-C4-C5 89°; C6-C7-N8-O9 1°; N1-C2-C13-C14 -15° | 5.91 |

N[C@@H](Cc1ccc([N+](=O)[O-])cc1)c1cccs1

| conformer | shape | ΔE (kJ/mol) |
| --- | --- | --- |
| 1 | H18-N1-C2-C3 -180°; N1-C2-C3-C4 -180°; C2-C3-C4-C5 87°; C6-C7-N8-O9 -1°; N1-C2-C13-C14 141° | 0.00 |
| 2 | H18-N1-C2-C3 180°; N1-C2-C3-C4 -63°; C2-C3-C4-C5 98°; C6-C7-N8-O9 0°; N1-C2-C13-C14 145° | 1.59 |
| 3 | H18-N1-C2-C3 -64°; N1-C2-C3-C4 63°; C2-C3-C4-C5 86°; C6-C7-N8-O9 -1°; N1-C2-C13-C14 -17° | 1.64 |
| 4 | H18-N1-C2-C3 -63°; N1-C2-C3-C4 64°; C2-C3-C4-C5 87°; C6-C7-N8-O9 0°; N1-C2-C13-C14 164° | 2.94 |
| 5 | H18-N1-C2-C3 -177°; N1-C2-C3-C4 68°; C2-C3-C4-C5 93°; C6-C7-N8-O9 0°; N1-C2-C13-C14 -28° | 5.12 |